# Binding of pairs of molecules, calculated (gas phase, best geometry found, against the relaxed molecules far apart, ±0.1 kcal/mol)

pair: energy gained on contact (kcal/mol)
- O with [H][H]: 0.6
- c1ccccc1 with O=C=O: 2.4
- CSC with CP: 2.8
- C=C(C)C1CC1 with Fc1ccccc1: 3.8
- C[C@@H](O)N=O with COC=O: 4.3
- FC=C=CS with CC#N: 5.3
- OC1=NOCC1 with C#C: 5.6
- CCNC(C)=O with C1CO1: 6.3
- CC=O with CS(C)=O: 6.7
- c1ccoc1 with O=c1cccc[nH]1: 6.9
- C=CCCCO with O=c1cccc[nH]1: 8.7
- N=C(CN)CO with CCO: 8.8

5
O and [H][H], energy gained on contact 0.6 kcal/mol
O -0.5260 0.8201 0.1617
H -0.1599 1.4782 -0.4299
H -1.0598 1.3210 0.7791
H 0.6675 -1.5074 -0.1883
H 1.0782 -2.1118 -0.3226

15
c1ccccc1 and O=C=O, energy gained on contact 2.4 kcal/mol
C 0.8115 -1.2282 0.5602
C 1.6837 -0.1753 0.3026
C 1.2184 1.1346 0.3252
C -0.1198 1.3932 0.6058
C -0.9923 0.3410 0.8638
C -0.5264 -0.9706 0.8411
H 1.1734 -2.2466 0.5430
H 2.7224 -0.3762 0.0820
H 1.8959 1.9522 0.1234
H -0.4810 2.4118 0.6249
H -2.0326 0.5400 1.0796
H -1.2054 -1.7874 1.0416
O -2.4745 -0.5686 -2.0198
C -1.3804 -0.3289 -2.3251
O -0.2930 -0.0910 -2.6482

16
CSC and CP, energy gained on contact 2.8 kcal/mol
C -1.4341 1.1267 1.0353
S -0.4245 1.4085 -0.4257
C 0.8153 2.4812 0.3142
H -0.8434 0.6596 1.8209
H -2.2330 0.4461 0.7538
H -1.8614 2.0619 1.3918
H 1.5397 2.7286 -0.4573
H 0.3600 3.3988 0.6814
H 1.3242 1.9708 1.1300
C 0.2341 -2.2397 -1.6041
P 0.0297 -2.1940 0.2302
H 0.1571 -1.2204 -1.9763
H 1.1788 -2.6709 -1.9229
H -0.5832 -2.8191 -2.0296
H 0.4602 -3.5134 0.5028
H 1.2805 -1.6247 0.5557